Calculated conformers of CC(=O)C1C=CCC=C1 (gas phase, atoms numbered as in the SMILES, hydrogens last, from a machine-learned potential, ±0.1 kcal/mol)

| conformer | shape | energy above the lowest (kcal/mol) |
| --- | --- | --- |
| 1 | C1-C2-C4-C5 -55° | 0.00 |
| 2 | C1-C2-C4-C5 162° | 1.24 |